Enthalpies of isomers of C2H5NO2, calculated (gas phase, 298.15 K, ±0.6 kJ/mol)

isomer	enthalpy above the lowest of these (kJ/mol)
NC/C=[O+]\[O-]	0.0
NC/C=[O+]/[O-]	17.1